Calculated electron affinities of radicals (isolated molecules, 298.15 K, ±0.02 eV):

radical	anion	electron affinity (eV)
Cc1cncnc1C[NH]	Cc1cncnc1C[NH-]	1.375
Cc1cnn(C=N[O])n1	Cc1cnn(C=N[O-])n1	2.041
Cc1cnoc1CC[O]	Cc1cnoc1CC[O-]	2.378